## Bond strengths (calculated, isolated molecules, 298.15 K, machine-learned potential, ±0.02 eV)

### CC(=O)CNC(=O)CN

bond	radicals formed	bond dissociation enthalpy (eV)
C-C	acetyl radical, C[C]=O + [CH2]NC(=O)CN	3.351
C-H	CC(=O)[CH]NC(=O)CN + hydrogen atom, [H]	3.520
C-H	CC(=O)CNC(=O)[CH]N + hydrogen atom, [H]	3.573
C-C	CC(=O)CN[C]=O + [CH2]N	3.578
C-N	[CH2]C(=O)NCC(C)=O + amino radical, [NH2]	3.615
C-C	methyl radical, [CH3] + NCC(=O)NC[C]=O	3.734
C-N	[CH2]C(C)=O + [NH]C(=O)CN	4.010
C-H	[CH2]C(=O)CNC(=O)CN + hydrogen atom, [H]	4.177
C-N	CC(=O)C[NH] + NC[C]=O	4.252
N-H	CC(=O)CNC(=O)C[NH] + hydrogen atom, [H]	4.329
N-H	CC(=O)C[N]C(=O)CN + hydrogen atom, [H]	4.818

### CC(=O)NC(N)C(=O)NCBr

bond	radicals formed	bond dissociation enthalpy (eV)
C-Br	[CH2]NC(=O)C(N)NC(C)=O + bromine atom, [Br]	2.762
C-N	CC(=O)N[CH]C(=O)NCBr + amino radical, [NH2]	3.338
C-H	CC(=O)N[C](N)C(=O)NCBr + hydrogen atom, [H]	3.531
C-C	CC(=O)N[CH]N + O=[C]NCBr	3.805
C-N	CC([NH])=O + N[CH]C(=O)NCBr	3.841
C-C	methyl radical, [CH3] + NC(N[C]=O)C(=O)NCBr	3.894
C-H	CC(=O)NC(N)C(=O)N[CH]Br + hydrogen atom, [H]	4.260
C-N	acetyl radical, C[C]=O + [NH]C(N)C(=O)NCBr	4.266
C-H	[CH2]C(=O)NC(N)C(=O)NCBr + hydrogen atom, [H]	4.270
C-N	CC(=O)NC(N)C([NH])=O + [CH2]Br	4.340
N-H	CC(=O)NC([NH])C(=O)NCBr + hydrogen atom, [H]	4.479
C-N	CC(=O)NC(N)[C]=O + [NH]CBr	4.490
N-H	CC(=O)[N]C(N)C(=O)NCBr + hydrogen atom, [H]	4.797
N-H	CC(=O)NC(N)C(=O)[N]CBr + hydrogen atom, [H]	4.983